**Enthalpies of homolysis of CC(=O)OCNC(=O)C(C=O)CC(F)(F)F (calculated, gas phase, 298.15 K, ±3 kJ/mol)**

bond  radicals formed                                         enthalpy of homolysis (kJ/mol)
C-C   CC(=O)OCNC(=O)[CH]CC(F)(F)F + formyl radical, [CH]=O    318
C-C   CC(=O)OCN[C]=O + O=C[CH]CC(F)(F)F                       326
C-C   CC(=O)OCNC(=O)[CH]C=O + [CH2]C(F)(F)F                   345
C-O   CC([O])=O + [CH2]NC(=O)C(C=O)CC(F)(F)F                  356
C-H   CC(=O)OCNC(=O)[C](C=O)CC(F)(F)F + hydrogen atom, [H]    367
C-H   CC(=O)OCNC(=O)C([C]=O)CC(F)(F)F + hydrogen atom, [H]    379
C-C   methyl radical, [CH3] + O=[C]OCNC(=O)C(C=O)CC(F)(F)F    399
C-H   [CH2]C(=O)OCNC(=O)C(C=O)CC(F)(F)F + hydrogen atom, [H]  412
C-H   CC(=O)O[CH]NC(=O)C(C=O)CC(F)(F)F + hydrogen atom, [H]   419
C-N   [CH2]OC(C)=O + [NH]C(=O)C(C=O)CC(F)(F)F                 419
C-O   acetyl radical, C[C]=O + [O]CNC(=O)C(C=O)CC(F)(F)F      420
C-N   CC(=O)OC[NH] + O=[C]C(C=O)CC(F)(F)F                     422
C-C   [CH2]C(C=O)C(=O)NCOC(C)=O + F[C](F)F                    422
C-H   CC(=O)OCNC(=O)C([CH]C(F)(F)F)C=O + hydrogen atom, [H]   430
N-H   CC(=O)OC[N]C(=O)C(C=O)CC(F)(F)F + hydrogen atom, [H]    467
C-F   CC(=O)OCNC(=O)C(C=O)C[C](F)F + fluorine atom, [F]       534